# Conformers, calculated (gas phase, atoms numbered as in the SMILES, hydrogens last, ±0.4 kJ/mol)

## COC(=O)C[P@](C)[C@H]1C[C@@H]([Si](C)(C)C)C[C@H](C=O)N1

conformer,shape,energy above the lowest (kJ/mol)
1,C1-O2-C3-O4 8°; O2-C3-C5-P6 106°; C3-C5-P6-C7 58°; C5-P6-C8-C9 -65°; C9-C10-Si11-C12 -179°; P6 on C8 equatorial; Si11 on C10 equatorial; C17 on C16 axial,0.00
2,C1-O2-C3-O4 -1°; O2-C3-C5-P6 -97°; C3-C5-P6-C7 -80°; C5-P6-C8-C9 164°; C9-C10-Si11-C12 -176°; P6 on C8 equatorial; Si11 on C10 equatorial; C17 on C16 axial,6.87
3,C1-O2-C3-O4 -2°; O2-C3-C5-P6 -98°; C3-C5-P6-C7 -81°; C5-P6-C8-C9 162°; C9-C10-Si11-C12 57°; P6 on C8 equatorial; Si11 on C10 equatorial; C17 on C16 axial,13.74
4,C1-O2-C3-O4 1°; O2-C3-C5-P6 72°; C3-C5-P6-C7 -92°; C5-P6-C8-C9 -83°; C9-C10-Si11-C12 62°; P6 on C8 equatorial; Si11 on C10 equatorial; C17 on C16 axial,14.60

## COC(=O)C[P@](C)[C@@H]1C[C@H]([Si](C)(C)C)C[C@H](C=O)N1

conformer,shape,energy above the lowest (kJ/mol)
1,C1-O2-C3-O4 3°; O2-C3-C5-P6 96°; C3-C5-P6-C7 24°; C5-P6-C8-C9 -179°; C9-C10-Si11-C12 -178°; P6 on C8 equatorial; Si11 on C10 equatorial; C17 on C16 equatorial,0.00
2,C1-O2-C3-O4 -1°; O2-C3-C5-P6 -97°; C3-C5-P6-C7 27°; C5-P6-C8-C9 -172°; C9-C10-Si11-C12 -57°; P6 on C8 equatorial; Si11 on C10 equatorial; C17 on C16 equatorial; hydrogen bond N19-H···O4 2.01 Å,1.43
3,C1-O2-C3-O4 -2°; O2-C3-C5-P6 -95°; C3-C5-P6-C7 28°; C5-P6-C8-C9 -173°; C9-C10-Si11-C12 60°; P6 on C8 equatorial; Si11 on C10 equatorial; C17 on C16 equatorial; hydrogen bond N19-H···O4 2.01 Å,1.60
4,C1-O2-C3-O4 -1°; O2-C3-C5-P6 -94°; C3-C5-P6-C7 52°; C5-P6-C8-C9 -70°; C9-C10-Si11-C12 57°; P6 on C8 equatorial; Si11 on C10 equatorial; C17 on C16 equatorial,3.59

## COC(=O)c1c(C(=O)O)ccc(OC)c1/C=N/OC(F)F

conformer,shape,energy above the lowest (kJ/mol)
1,C1-O2-C3-O4 -1°; O2-C3-C5-C6 -103°; C5-C6-C7-O8 15°; C6-C7-O9-H25 -179°; C11-C12-O13-C14 1°,0.00
2,C1-O2-C3-O4 4°; O2-C3-C5-C6 80°; C5-C6-C7-O8 7°; C6-C7-O9-H25 -179°; C11-C12-O13-C14 1°,1.39
3,C1-O2-C3-O4 -2°; O2-C3-C5-C6 -77°; C5-C6-C7-O8 -11°; C6-C7-O9-H25 179°; C11-C12-O13-C14 -1°,2.19
4,C1-O2-C3-O4 8°; O2-C3-C5-C6 84°; C5-C6-C7-O8 2°; C6-C7-O9-H25 -179°; C11-C12-O13-C14 2°,8.39

## COC(=O)c1c(C(=O)O)ccc(OC)c1/C=N\OC(F)F

conformer,shape,energy above the lowest (kJ/mol)
1,C1-O2-C3-O4 -7°; O2-C3-C5-C6 -60°; C5-C6-C7-O8 -21°; C6-C7-O9-H25 177°; C11-C12-O13-C14 0°,0.00
2,C1-O2-C3-O4 -2°; O2-C3-C5-C6 -54°; C5-C6-C7-O8 152°; C6-C7-O9-H25 -179°; C11-C12-O13-C14 0°,2.66
3,C1-O2-C3-O4 -5°; O2-C3-C5-C6 -60°; C5-C6-C7-O8 160°; C6-C7-O9-H25 -179°; C11-C12-O13-C14 5°,5.74
4,C1-O2-C3-O4 0°; O2-C3-C5-C6 -129°; C5-C6-C7-O8 32°; C6-C7-O9-H25 -177°; C11-C12-O13-C14 1°,5.79

## C[Si](C)(C)c1ccccc1NN

conformer,shape,energy above the lowest (kJ/mol)
1,C1-Si2-C5-C6 -118°; C9-C10-N11-N12 -22°; C10-N11-N12-H27 83°,0.00
2,C1-Si2-C5-C6 -127°; C9-C10-N11-N12 16°; C10-N11-N12-H27 -150°,5.09
3,C1-Si2-C5-C6 101°; C9-C10-N11-N12 -129°; C10-N11-N12-H27 -95°,10.82
4,C1-Si2-C5-C6 -95°; C9-C10-N11-N12 133°; C10-N11-N12-H27 -82°,10.92

## OCC[C@H]1C[C@H](C[C@@H]2C[C@H](C(F)(F)F)C2)[C@@]2(O)CCN[C@H]2C1

conformer,shape,energy above the lowest (kJ/mol)
1,H23-O1-C2-C3 61°; O1-C2-C3-C4 54°; C2-C3-C4-C5 54°; C5-C6-C7-C8 74°; C6-C7-C8-C9 170°; C3 on C4 axial; C7 on C6 equatorial; O17 on C16 axial; C18 on C16 equatorial; N20 on C21 axial,0.00
2,H23-O1-C2-C3 66°; O1-C2-C3-C4 58°; C2-C3-C4-C5 59°; C5-C6-C7-C8 61°; C6-C7-C8-C9 169°,0.55
3,H23-O1-C2-C3 -66°; O1-C2-C3-C4 -82°; C2-C3-C4-C5 56°; C5-C6-C7-C8 73°; C6-C7-C8-C9 -79°; C3 on C4 axial; C7 on C6 equatorial; O17 on C16 axial; C18 on C16 equatorial; N20 on C21 axial,1.92
4,H23-O1-C2-C3 64°; O1-C2-C3-C4 176°; C2-C3-C4-C5 62°; C5-C6-C7-C8 62°; C6-C7-C8-C9 169°,4.50
5,H23-O1-C2-C3 63°; O1-C2-C3-C4 71°; C2-C3-C4-C5 168°; C5-C6-C7-C8 58°; C6-C7-C8-C9 -85°; C3 on C4 equatorial; C7 on C6 axial; O17 on C16 equatorial; C18 on C16 axial; N20 on C21 equatorial,4.88